Calculated enthalpies of homolysis (gas phase, 298.15 K, machine-learned potential, ±0.02 eV)

**CC(=O)Oc1nc(C)co1**

bond: radicals formed, enthalpy of homolysis (eV)
- C-H: CC(=O)Oc1nc(C)[c]o1 + [H] (hydrogen atom), 5.275
- C-C: CC(=O)Oc1n[c]co1 + [CH3] (methyl radical), 4.869
- C-O: CC([O])=O + Cc1co[c]n1, 4.583
- C-H: [CH2]C(=O)Oc1nc(C)co1 + [H] (hydrogen atom), 4.281
- C-C: [CH3] (methyl radical) + Cc1coc(O[C]=O)n1, 4.118
- C-H: [CH2]c1coc(OC(C)=O)n1 + [H] (hydrogen atom), 3.947
- C-O: C[C]=O (acetyl radical) + Cc1coc([O])n1, 2.641

**CC(=O)Oc1nc(C=O)co1**

- C-H: CC(=O)Oc1nc(C=O)[c]o1 + [H] (hydrogen atom), 5.317
- C-O: CC([O])=O + O=Cc1co[c]n1, 4.612
- C-C: CC(=O)Oc1n[c]co1 + [CH]=O (formyl radical), 4.535
- C-H: [CH2]C(=O)Oc1nc(C=O)co1 + [H] (hydrogen atom), 4.281
- C-C: [CH3] (methyl radical) + O=[C]Oc1nc(C=O)co1, 4.165
- C-H: CC(=O)Oc1nc([C]=O)co1 + [H] (hydrogen atom), 3.992
- C-O: C[C]=O (acetyl radical) + [O]c1nc(C=O)co1, 2.789

**CC(=O)Oc1nc(CO)co1**

- C-H: CC(=O)Oc1nc(CO)[c]o1 + [H] (hydrogen atom), 5.292
- C-C: CC(=O)Oc1n[c]co1 + [CH2]O, 4.677
- C-O: CC([O])=O + OCc1co[c]n1, 4.596
- O-H: CC(=O)Oc1nc(C[O])co1 + [H] (hydrogen atom), 4.593
- C-H: [CH2]C(=O)Oc1nc(CO)co1 + [H] (hydrogen atom), 4.282
- C-C: [CH3] (methyl radical) + O=[C]Oc1nc(CO)co1, 4.138
- C-H: CC(=O)Oc1nc([CH]O)co1 + [H] (hydrogen atom), 3.600
- C-O: [CH2]c1coc(OC(C)=O)n1 + [OH] (hydroxyl radical), 3.574
- C-O: C[C]=O (acetyl radical) + [O]c1nc(CO)co1, 2.667

**CC(=O)Oc1nc(Cc2ccccc2)co1**

- C-H: CC(=O)Oc1nc(Cc2ccccc2)[c]o1 + [H] (hydrogen atom), 5.281
- C-H: CC(=O)Oc1nc(Cc2c[c]ccc2)co1 + [H] (hydrogen atom), 4.879
- C-H: CC(=O)Oc1nc(Cc2[c]cccc2)co1 + [H] (hydrogen atom), 4.876
- C-H: CC(=O)Oc1nc(Cc2cc[c]cc2)co1 + [H] (hydrogen atom), 4.858
- C-O: CC([O])=O + [c]1nc(Cc2ccccc2)co1, 4.544
- C-C: CC(=O)Oc1n[c]co1 + [CH2]c1ccccc1 (benzyl radical), 4.292
- C-H: [CH2]C(=O)Oc1nc(Cc2ccccc2)co1 + [H] (hydrogen atom), 4.281
- C-C: [CH3] (methyl radical) + O=[C]Oc1nc(Cc2ccccc2)co1, 4.119
- C-C: [CH2]c1coc(OC(C)=O)n1 + [c]1ccccc1 (phenyl radical), 3.956
- C-H: CC(=O)Oc1nc([CH]c2ccccc2)co1 + [H] (hydrogen atom), 3.512
- C-O: C[C]=O (acetyl radical) + [O]c1nc(Cc2ccccc2)co1, 2.605

**CC(=O)Oc1nc(Cl)co1**

- C-H: CC(=O)Oc1nc(Cl)[c]o1 + [H] (hydrogen atom), 5.350
- C-O: CC([O])=O + Clc1co[c]n1, 4.609
- C-Cl: CC(=O)Oc1n[c]co1 + [Cl] (chlorine atom), 4.349
- C-H: [CH2]C(=O)Oc1nc(Cl)co1 + [H] (hydrogen atom), 4.283
- C-C: [CH3] (methyl radical) + O=[C]Oc1nc(Cl)co1, 4.154
- C-O: C[C]=O (acetyl radical) + [O]c1nc(Cl)co1, 2.646

**CC(=O)Oc1nc(F)co1**

- C-F: CC(=O)Oc1n[c]co1 + [F] (fluorine atom), 5.614
- C-H: CC(=O)Oc1nc(F)[c]o1 + [H] (hydrogen atom), 5.373
- C-O: CC([O])=O + Fc1co[c]n1, 4.616
- C-H: [CH2]C(=O)Oc1nc(F)co1 + [H] (hydrogen atom), 4.282
- C-C: [CH3] (methyl radical) + O=[C]Oc1nc(F)co1, 4.156
- C-O: C[C]=O (acetyl radical) + [O]c1nc(F)co1, 2.569

**CC(=O)Oc1nc(N(C)C)co1**

- C-H: CC(=O)Oc1nc(N(C)C)[c]o1 + [H] (hydrogen atom), 4.888
- C-O: CC([O])=O + CN(C)c1co[c]n1, 4.588
- C-N: CC(=O)Oc1n[c]co1 + C[N]C, 4.522
- C-H: [CH2]C(=O)Oc1nc(N(C)C)co1 + [H] (hydrogen atom), 4.280
- C-C: [CH3] (methyl radical) + CN(C)c1coc(O[C]=O)n1, 4.110
- C-H: [CH2]N(C)c1coc(OC(C)=O)n1 + [H] (hydrogen atom), 4.009
- C-N: C[N]c1coc(OC(C)=O)n1 + [CH3] (methyl radical), 2.988
- C-O: C[C]=O (acetyl radical) + CN(C)c1coc([O])n1, 2.296

**CC(=O)Oc1nc(N)co1**

- C-H: CC(=O)Oc1nc(N)[c]o1 + [H] (hydrogen atom), 5.040
- C-N: CC(=O)Oc1n[c]co1 + [NH2] (amino radical), 4.798
- C-O: CC([O])=O + Nc1co[c]n1, 4.595
- C-H: [CH2]C(=O)Oc1nc(N)co1 + [H] (hydrogen atom), 4.280
- C-C: [CH3] (methyl radical) + Nc1coc(O[C]=O)n1, 4.117
- N-H: CC(=O)Oc1nc([NH])co1 + [H] (hydrogen atom), 3.775
- C-O: C[C]=O (acetyl radical) + Nc1coc([O])n1, 2.329